Calculated bonds broken and formed (isolated molecules, 298.15 K, bond dissociation enthalpies in kJ/mol, machine-learned potential, ±1.9 kJ/mol):

C#CC=CC=CC#C + [H][H] (hydrogen) → C#CC=CC=C + C#C (acetylene)
Broken: C-C in C#CC=CC=CC#C 584.6, H-H in [H][H] (hydrogen) 435.4
Formed: C-H in C#CC=CC=C 467.4, C-H in C#C (acetylene) 557.2
ΔH = 1020.0 - 1024.6 = -4.6 kJ/mol